## Computed conformers (gas phase, atoms numbered as in the SMILES, hydrogens last, ±0.4 kJ/mol)

### CC(=O)[C@H]1CC[C@H]2N[C@H](Cl)[C@H](Br)[C@@H]2[C@H](F)C1

{"conformer": "1", "shape": "C1-C2-C4-C5 60°", "relative_energy_kj_per_mol": 0.0}
{"conformer": "2", "shape": "C1-C2-C4-C5 85°", "relative_energy_kj_per_mol": 4.5}
{"conformer": "3", "shape": "C1-C2-C4-C5 148°", "relative_energy_kj_per_mol": 6.0}

### CC(=O)[C@H]1CC[C@H]2N[C@@H](Cl)[C@@H](Br)[C@H]2[C@@H](F)C1

{"conformer": "1", "shape": "C1-C2-C4-C5 -42°", "relative_energy_kj_per_mol": 0.0}
{"conformer": "2", "shape": "C1-C2-C4-C5 -179°", "relative_energy_kj_per_mol": 2.8}
{"conformer": "3", "shape": "C1-C2-C4-C5 -174°", "relative_energy_kj_per_mol": 4.3}
{"conformer": "4", "shape": "C1-C2-C4-C5 177°", "relative_energy_kj_per_mol": 4.5}
{"conformer": "5", "shape": "C1-C2-C4-C5 3°", "relative_energy_kj_per_mol": 5.6}